Computed dissociation curves of N#C[C@@H](N)C[SiH3] and chloromethane (CCl), C···Cl (gas phase, molecules kept rigid in the shapes that they have in contact, zero with the same shapes far apart, machine-learned potential, ±0.4 kJ/mol)

{"distance_angstrom": 3.10, "interaction_energy_kj_per_mol": -12.9}
{"distance_angstrom": 3.30, "interaction_energy_kj_per_mol": -20.1}
{"distance_angstrom": 3.50, "interaction_energy_kj_per_mol": -21.8}
{"distance_angstrom": 3.70, "interaction_energy_kj_per_mol": -20.8}
{"distance_angstrom": 3.90, "interaction_energy_kj_per_mol": -18.6}
{"distance_angstrom": 4.20, "interaction_energy_kj_per_mol": -14.9}
{"distance_angstrom": 4.50, "interaction_energy_kj_per_mol": -11.5}
{"distance_angstrom": 5.00, "interaction_energy_kj_per_mol": -7.4}
{"distance_angstrom": 5.50, "interaction_energy_kj_per_mol": -4.8}
{"distance_angstrom": 6.50, "interaction_energy_kj_per_mol": -2.2}
{"distance_angstrom": 7.50, "interaction_energy_kj_per_mol": -1.2}
{"distance_angstrom": 9.50, "interaction_energy_kj_per_mol": -0.5}